Reaction enthalpies from bond strengths (computed, gas phase, 298.15 K, bond dissociation enthalpies in kJ/mol, ±2 kJ/mol)

C#Cc1coc(CN)n1 + S → C#Cc1coc(S)n1 + CN
Broken: C-C in C#Cc1coc(CN)n1 442, S-H in S 380
Formed: C-S in C#Cc1coc(S)n1 393, C-H in CN 388
ΔH = 822 - 781 = 41 kJ/mol

C#Cc1coc(CO)n1 + C → C#Cc1coc(CC)n1 + O
Broken: C-O in C#Cc1coc(CO)n1 340, C-H in C 438
Formed: C-C in C#Cc1coc(CC)n1 328, O-H in O 496
ΔH = 778 - 824 = -46 kJ/mol